## Computed deprotonation enthalpies of CCN(C)C(=O)CF (gas phase, 298.15 K, machine-learned potential, ±1.9 kJ/mol)

{"ion_formed": "CCN(C)C(=O)[CH-]F", "atom": "C", "deprotonation_enthalpy_kj_per_mol": 1567}